## Deprotonation enthalpies, computed (gas phase, 298.15 K, from a machine-learned potential, ±2 kJ/mol)

### CC(C)CS(=O)(=O)NCN

ion formed	atom	deprotonation enthalpy (kJ/mol)
CC(C)CS(=O)(=O)[N-]CN	N	1437
CC(C)[CH-]S(=O)(=O)NCN	C	1534

### C=COCC=Cc1ccc(N)cc1

ion formed	atom	deprotonation enthalpy (kJ/mol)
C=COCC=Cc1ccc([NH-])cc1	N	1494